Conformers, computed (gas phase, atoms numbered as in the SMILES, hydrogens last, machine-learned potential, ±0.4 kJ/mol)

CN[C@H]1C[C@@H](O)CC[C@@H]1OCc1ccnnn1:

conformer	shape	energy above the lowest (kJ/mol)
1	C1-N2-C3-C4 63°; C4-C5-O6-H26 -59°; C8-C9-O10-C11 75°; C9-O10-C11-C12 78°; O10-C11-C12-C13 5°; N2 on C3 equatorial; O6 on C5 equatorial; O10 on C9 equatorial	0.00
2	C1-N2-C3-C4 72°; C4-C5-O6-H26 -55°; C8-C9-O10-C11 77°; C9-O10-C11-C12 176°; O10-C11-C12-C13 3°; N2 on C3 equatorial; O6 on C5 equatorial; O10 on C9 equatorial	1.62
3	C1-N2-C3-C4 71°; C4-C5-O6-H26 -58°; C8-C9-O10-C11 80°; C9-O10-C11-C12 -178°; O10-C11-C12-C13 4°; N2 on C3 equatorial; O6 on C5 equatorial; O10 on C9 equatorial	1.67
4	C1-N2-C3-C4 143°; C4-C5-O6-H26 64°; C8-C9-O10-C11 78°; C9-O10-C11-C12 79°; O10-C11-C12-C13 6°; N2 on C3 equatorial; O6 on C5 equatorial; O10 on C9 equatorial	2.38
5	C1-N2-C3-C4 71°; C4-C5-O6-H26 -180°; C8-C9-O10-C11 68°; C9-O10-C11-C12 -98°; O10-C11-C12-C13 -24°; N2 on C3 equatorial; O6 on C5 equatorial; O10 on C9 equatorial	4.55

CN[C@H]1C[C@H](OC(=O)c2cc(B(O)O)ccc2Cl)CCN1:

conformer	shape	energy above the lowest (kJ/mol)
1	C1-N2-C3-C4 67°; C4-C5-O6-C7 83°; C5-O6-C7-O8 -2°; O6-C7-C9-C10 141°; C10-C11-B12-O13 -1°; N2 on C3 equatorial; O6 on C5 axial	0.00
2	C1-N2-C3-C4 68°; C4-C5-O6-C7 157°; C5-O6-C7-O8 1°; O6-C7-C9-C10 -172°; C10-C11-B12-O13 1°; N2 on C3 equatorial; O6 on C5 axial	0.65
3	C1-N2-C3-C4 170°; C4-C5-O6-C7 161°; C5-O6-C7-O8 -4°; O6-C7-C9-C10 143°; C10-C11-B12-O13 -1°; N2 on C3 axial; O6 on C5 equatorial	4.49
4	C1-N2-C3-C4 168°; C4-C5-O6-C7 158°; C5-O6-C7-O8 -3°; O6-C7-C9-C10 -36°; C10-C11-B12-O13 -1°; N2 on C3 axial; O6 on C5 equatorial	5.06
5	C1-N2-C3-C4 -65°; C4-C5-O6-C7 161°; C5-O6-C7-O8 -3°; O6-C7-C9-C10 -29°; C10-C11-B12-O13 180°; N2 on C3 equatorial; O6 on C5 axial	6.67

CN[C@H]1C[C@](OC(F)(F)F)(C(=O)OC)Cc2nncnc21:

conformer	shape	energy above the lowest (kJ/mol)
1	C1-N2-C3-C4 75°; C4-C5-O6-C7 174°; C5-O6-C7-F8 40°; C4-C5-C11-O12 -105°; C5-C11-O13-C14 -179°	0.00
2	C1-N2-C3-C4 -75°; C4-C5-O6-C7 -56°; C5-O6-C7-F8 -39°; C4-C5-C11-O12 -17°; C5-C11-O13-C14 178°	6.74
3	C1-N2-C3-C4 72°; C4-C5-O6-C7 172°; C5-O6-C7-F8 38°; C4-C5-C11-O12 -94°; C5-C11-O13-C14 -178°; hydrogen bond N2-H···O6 2.26 Å	13.07
4	C1-N2-C3-C4 -65°; C4-C5-O6-C7 34°; C5-O6-C7-F8 169°; C4-C5-C11-O12 -108°; C5-C11-O13-C14 -178°	13.09
5	C1-N2-C3-C4 69°; C4-C5-O6-C7 -56°; C5-O6-C7-F8 -145°; C4-C5-C11-O12 -30°; C5-C11-O13-C14 176°	15.31

CN[C@H]1C[C@@](OC(F)(F)F)(C(=O)OC)Cc2nncnc21:

conformer	shape	energy above the lowest (kJ/mol)
1	C1-N2-C3-C4 68°; C4-C5-O6-C7 -173°; C5-O6-C7-F8 -160°; C4-C5-C11-O12 -65°; C5-C11-O13-C14 -173°	0.00
2	C1-N2-C3-C4 -70°; C4-C5-O6-C7 -171°; C5-O6-C7-F8 -159°; C4-C5-C11-O12 95°; C5-C11-O13-C14 178°	2.13
3	C1-N2-C3-C4 -71°; C4-C5-O6-C7 -168°; C5-O6-C7-F8 83°; C4-C5-C11-O12 -93°; C5-C11-O13-C14 -175°	7.20
4	C1-N2-C3-C4 163°; C4-C5-O6-C7 55°; C5-O6-C7-F8 32°; C4-C5-C11-O12 18°; C5-C11-O13-C14 -178°	9.27
5	C1-N2-C3-C4 147°; C4-C5-O6-C7 60°; C5-O6-C7-F8 35°; C4-C5-C11-O12 17°; C5-C11-O13-C14 -179°	13.43

CN[C@H]1C[C@H](OC)CC[C@@H]1C(=O)O:

conformer	shape	energy above the lowest (kJ/mol)
1	C1-N2-C3-C4 63°; C4-C5-O6-C7 68°; C9-C10-C11-O12 -108°; C10-C11-O13-H30 -178°; N2 on C3 equatorial; O6 on C5 axial; C11 on C10 equatorial; hydrogen bond N2-H···O12 2.27 Å	0.00
2	C1-N2-C3-C4 -51°; C4-C5-O6-C7 75°; C9-C10-C11-O12 29°; C10-C11-O13-H30 2°; N2 on C3 equatorial; O6 on C5 axial; C11 on C10 equatorial; hydrogen bond O13-H···N2 1.70 Å	0.19
3	C1-N2-C3-C4 75°; C4-C5-O6-C7 169°; C9-C10-C11-O12 -63°; C10-C11-O13-H30 -180°; N2 on C3 equatorial; O6 on C5 axial; C11 on C10 equatorial	3.62
4	C1-N2-C3-C4 162°; C4-C5-O6-C7 166°; C9-C10-C11-O12 -132°; C10-C11-O13-H30 178°; N2 on C3 axial; O6 on C5 equatorial; C11 on C10 axial	7.14
5	C1-N2-C3-C4 -54°; C4-C5-O6-C7 167°; C9-C10-C11-O12 -51°; C10-C11-O13-H30 178°; N2 on C3 equatorial; O6 on C5 axial; C11 on C10 equatorial	7.38

CN[C@H]1C[C@H](Oc2cnc(F)[nH]2)N(C)CC[C@@H]1C(=O)CO:

conformer	shape	energy above the lowest (kJ/mol)
1	C1-N2-C3-C4 74°; C4-C5-O6-C7 73°; C5-O6-C7-C8 13°; C16-C17-C18-O19 -73°; C17-C18-C20-O21 -175°; hydrogen bond O21-H···O19 2.04 Å	0.00
2	C1-N2-C3-C4 59°; C4-C5-O6-C7 82°; C5-O6-C7-C8 -3°; C16-C17-C18-O19 -19°; C17-C18-C20-O21 175°; hydrogen bond O21-H···O19 2.02 Å	7.49
3	C1-N2-C3-C4 73°; C4-C5-O6-C7 -50°; C5-O6-C7-C8 135°; C16-C17-C18-O19 -22°; C17-C18-C20-O21 -16°; hydrogen bond N12-H···N13 2.24 Å; hydrogen bond O21-H···N2 1.89 Å	11.29
4	C1-N2-C3-C4 -78°; C4-C5-O6-C7 159°; C5-O6-C7-C8 -125°; C16-C17-C18-O19 -84°; C17-C18-C20-O21 -174°; hydrogen bond O21-H···O19 2.03 Å	12.18
5	C1-N2-C3-C4 61°; C4-C5-O6-C7 79°; C5-O6-C7-C8 -2°; C16-C17-C18-O19 -36°; C17-C18-C20-O21 23°; hydrogen bond O21-H···N2 1.97 Å	12.92